Bonds broken and formed, calculated (gas phase, 298.15 K, bond dissociation enthalpies in kJ/mol, ±2 kJ/mol)

COC(=O)c1csc(C(N)=O)n1 + [H][H] → NC(=O)c1nccs1 + COC=O: ΔH -9.3 kJ/mol
  broken: C-C in COC(=O)c1csc(C(N)=O)n1 451.8, H-H in [H][H] 435.4
  formed: C-H in NC(=O)c1nccs1 480.6, C-H in COC=O 415.9

COC(=O)c1csc(C2CC2)n1 + [H][H] → C + O=C(O)c1csc(C2CC2)n1: ΔH -99.9 kJ/mol
  broken: C-O in COC(=O)c1csc(C2CC2)n1 366.9, H-H in [H][H] 435.4
  formed: C-H in C 438.0, O-H in O=C(O)c1csc(C2CC2)n1 464.2

COC(=O)c1csc(F)n1 + CCl → CF + COC(=O)c1csc(Cl)n1: ΔH 13.6 kJ/mol
  broken: F-C in COC(=O)c1csc(F)n1 514.7, C-Cl in CCl 349.7
  formed: F-C in CF 461.5, C-Cl in COC(=O)c1csc(Cl)n1 389.3

COC(=O)c1csc(N)n1 + OO → NO + COC(=O)c1csc(O)n1: ΔH -87.6 kJ/mol
  broken: N-C in COC(=O)c1csc(N)n1 444.3, O-O in OO 209.5
  formed: N-O in NO 265.9, C-O in COC(=O)c1csc(O)n1 475.5

COC(=O)c1nc(Br)cs1 + Cl → Clc1nc(Br)cs1 + COC=O: ΔH 61.3 kJ/mol
  broken: C-C in COC(=O)c1nc(Br)cs1 436.7, Cl-H in Cl 431.1
  formed: C-Cl in Clc1nc(Br)cs1 390.6, C-H in COC=O 415.9